## Conformers of CCO[C@H]1CNC[C@H]2C[C@@H](C(F)F)[C@H](CO)[C@@H]21 (computed, isolated molecules, atoms numbered as in the SMILES, hydrogens last, ±0.4 kJ/mol)

conformer: shape | energy above the lowest (kJ/mol)
- 1: C1-C2-O3-C4 170°; C2-O3-C4-C5 70°; C9-C10-C11-F12 -178°; C10-C14-C15-O16 169°; C14-C15-O16-H37 27°; O3 on C4 equatorial; C9 on C8 equatorial; C14 on C17 equatorial; hydrogen bond O16-H···O3 1.88 Å | 0.0
- 2: C1-C2-O3-C4 59°; C2-O3-C4-C5 59°; C9-C10-C11-F12 -58°; C10-C14-C15-O16 168°; C14-C15-O16-H37 31°; O3 on C4 equatorial; C9 on C8 equatorial; C14 on C17 equatorial; hydrogen bond O16-H···O3 1.88 Å | 1.9
- 3: C1-C2-O3-C4 -178°; C2-O3-C4-C5 -71°; C9-C10-C11-F12 59°; C10-C14-C15-O16 165°; C14-C15-O16-H37 47°; O3 on C4 equatorial; C9 on C8 equatorial; C14 on C17 equatorial; hydrogen bond O16-H···O3 1.86 Å | 4.0
- 4: C1-C2-O3-C4 171°; C2-O3-C4-C5 73°; C9-C10-C11-F12 60°; C10-C14-C15-O16 60°; C14-C15-O16-H37 179°; O3 on C4 equatorial; C9 on C8 equatorial; C14 on C17 equatorial | 6.7
- 5: C1-C2-O3-C4 81°; C2-O3-C4-C5 78°; C9-C10-C11-F12 -60°; C10-C14-C15-O16 -61°; C14-C15-O16-H37 169°; O3 on C4 equatorial; C9 on C8 equatorial; C14 on C17 equatorial | 10.0